Calculated positions (Å), relaxed molecules. Atoms in no particular order

Positions:
H1 -3.330 -3.598 -0.516
H2 -2.357 0.434 0.547
C3 -0.830 0.900 1.805
C4 0.960 -0.110 -0.767
H5 -2.552 2.223 1.895
H6 -1.290 2.502 3.118
C7 -0.262 -1.035 -0.836
H8 2.792 2.120 -0.948
O9 0.260 0.602 2.266
S10 0.449 1.607 -1.125
C11 -1.480 2.229 2.085
N12 -1.543 0.062 1.005
H13 1.706 -0.614 -2.773
H14 -1.015 2.971 1.437
H15 4.035 -0.988 -2.140
H16 0.084 -2.027 -1.131
H17 -2.040 -2.802 -1.565
H18 1.949 2.282 0.619
H19 -2.624 -2.324 1.409
C20 -2.513 -2.897 -0.598
C21 -2.113 -2.195 0.461
H22 -0.270 -1.500 1.247
H23 1.746 3.520 -0.644
C24 1.883 2.459 -0.454
H25 -0.951 -0.695 -1.616
C26 2.021 -0.511 -1.740
C27 -0.998 -1.187 0.494
H28 1.364 -0.113 0.247
C29 3.295 -0.709 -1.404
H30 3.625 -0.602 -0.378

Bonds of each atom but hydrogen, with their lengths:
C3: O9 1.220, C11 1.506, N12 1.360
C4: C7 1.534, S10 1.827, C26 1.494, H28 1.092
C7: C4 1.534, H16 1.091, H25 1.095, C27 1.528
O9: C3 1.220
S10: C4 1.827, C24 1.798
C11: C3 1.506, H5 1.089, H6 1.085, H14 1.089
N12: H2 1.005, C3 1.360, C27 1.455
C20: H1 1.080, H17 1.081, C21 1.332
C21: H19 1.085, C20 1.332, C27 1.503
C24: H8 1.089, S10 1.798, H18 1.090, H23 1.087
C26: C4 1.494, H13 1.085, C29 1.332
C27: C7 1.528, N12 1.455, C21 1.503, H22 1.093
C29: H15 1.080, C26 1.332, H30 1.083

Double bonds: C3=O9, C20=C21, C26=C29

SMILES: C=C[C@H](C[C@H](C=C)NC(C)=O)SC

Atoms in the order of the SMILES: C29, C26, C4, C7, C27, C21, C20, N12, C3, C11, O9, S10, C24

Positions:
C1 0.412 1.005 -0.512
H2 -0.226 -0.478 2.100
O3 -1.446 -1.410 -0.171
H4 -1.525 0.606 -1.778
C5 -0.262 -1.433 -0.405
H6 1.739 -0.776 -0.099
C7 0.378 0.160 1.462
H8 -1.405 1.150 0.680
C9 0.728 -0.415 0.067
C10 -0.341 1.348 0.787
H11 1.278 0.466 1.989
H12 1.345 1.562 -0.583
H13 -0.412 -2.963 -1.456
H14 -0.187 2.344 1.194
O15 0.306 -2.385 -1.166
S16 -0.382 1.219 -2.108

Bonds of each atom but hydrogen, with their lengths:
C1: C9 1.566, C10 1.540, H12 1.089, S16 1.795
O3: C5 1.207
C5: O3 1.207, C9 1.496, O15 1.345
C7: H2 1.086, C9 1.549, C10 1.544, H11 1.087
C9: C1 1.566, C5 1.496, H6 1.086, C7 1.549
C10: C1 1.540, C7 1.544, H8 1.088, H14 1.087
O15: C5 1.345, H13 0.966
S16: C1 1.795, H4 1.338

Double bond: O3=C5

SMILES: O=C(O)[C@@H]1CC[C@@H]1S

Atoms in the order of the SMILES: O3, C5, O15, C9, C7, C10, C1, S16

Positions:
H1 -0.907 -1.372 0.468
H2 2.846 1.172 0.852
C3 1.354 -0.176 1.117
H4 -1.726 -1.465 -1.917
C5 -0.738 -0.493 -0.142
C6 -2.002 0.231 -0.521
Br7 -2.038 2.137 -0.624
H8 1.121 -1.049 1.713
N9 2.509 0.495 1.518
H10 3.252 -0.111 1.825
H11 -2.941 -0.142 -0.144
H12 0.748 1.098 -0.440
H13 -0.723 0.012 -2.297
C14 0.519 0.217 0.150
C15 -1.272 -0.553 -1.558

Bonds of each atom but hydrogen, with their lengths:
C3: H8 1.082, N9 1.395, C14 1.337
C5: H1 1.083, C6 1.505, C14 1.473, C15 1.515
C6: C5 1.505, Br7 1.909, H11 1.078, C15 1.491
Br7: C6 1.909
N9: H2 1.008, C3 1.395, H10 1.007
C14: C3 1.337, C5 1.473, H12 1.085
C15: H4 1.080, C5 1.515, C6 1.491, H13 1.080

Double bond: C3=C14

SMILES: N/C=C/[C@@H]1C[C@@H]1Br

Atoms in the order of the SMILES: N9, C3, C14, C5, C15, C6, Br7

Positions:
H1 0.221 -1.215 -1.346
C2 0.465 1.375 -1.190
O3 -1.378 1.574 1.061
H4 -1.829 -1.034 1.853
C5 -1.001 -0.794 1.204
H6 -0.401 -2.717 0.383
C7 0.327 2.164 -2.092
H8 1.378 0.808 0.590
C9 0.740 -1.023 -0.407
C10 0.560 0.464 -0.053
H11 1.785 -1.296 -0.530
C12 0.033 -1.781 0.731
H13 0.733 -2.032 1.533
C14 -0.714 0.431 0.766
H15 0.227 2.842 -2.903
H16 -1.143 2.234 0.401

Bonds of each atom but hydrogen, with their lengths:
C2: C7 1.206, C10 1.460
O3: C14 1.354, H16 0.963
C5: H4 1.079, C12 1.506, C14 1.332
C7: C2 1.206, H15 1.062
C9: H1 1.090, C10 1.539, H11 1.087, C12 1.539
C10: C2 1.460, H8 1.096, C9 1.539, C14 1.515
C12: C5 1.506, H6 1.089, C9 1.539, H13 1.094
C14: O3 1.354, C5 1.332, C10 1.515

Double bond: C5=C14
Triple bond: C2#C7

SMILES: C#C[C@@H]1CCC=C1O

Atoms in the order of the SMILES: C7, C2, C10, C9, C12, C5, C14, O3

Positions:
C1 1.117 1.728 -0.070
H2 1.962 4.853 1.197
C3 0.934 3.068 0.622
C4 -0.169 -0.366 0.336
H5 0.946 -3.394 -1.796
H6 -2.118 -3.167 -0.138
H7 -2.066 -0.396 2.317
H8 0.318 -2.790 -3.427
C9 -0.937 -2.451 -1.767
C10 0.166 -2.900 -2.363
C11 -1.218 -2.572 -0.303
H12 -1.023 1.378 -0.447
C13 -1.853 -1.351 1.804
H14 1.436 1.960 -1.093
O15 -1.954 -2.403 2.386
H16 -1.697 -1.959 -2.366
O17 -0.160 3.500 0.903
C18 -1.412 -1.210 0.360
H19 -0.402 -3.101 0.194
H20 0.733 -0.843 0.709
H21 1.949 1.194 0.391
C22 2.198 3.828 0.929
C23 -0.123 0.898 -0.081
H24 2.883 3.802 0.082
H25 2.702 3.345 1.767
H26 -2.208 -0.650 -0.145

Bonds of each atom but hydrogen, with their lengths:
C1: C3 1.519, H14 1.096, H21 1.091, C23 1.492
C3: C1 1.519, O17 1.209, C22 1.507
C4: C18 1.503, H20 1.086, C23 1.332
C9: C10 1.332, C11 1.496, H16 1.086
C10: H5 1.083, H8 1.080, C9 1.332
C11: H6 1.091, C9 1.496, C18 1.527, H19 1.092
C13: H7 1.105, O15 1.206, C18 1.516
O15: C13 1.206
O17: C3 1.209
C18: C4 1.503, C11 1.527, C13 1.516, H26 1.096
C22: H2 1.085, C3 1.507, H24 1.090, H25 1.091
C23: C1 1.492, C4 1.332, H12 1.084

Double bonds: C3=O17, C4=C23, C9=C10, C13=O15

SMILES: C=CC[C@@H](C=O)/C=C/CC(C)=O

Atoms in the order of the SMILES: C10, C9, C11, C18, C13, O15, C4, C23, C1, C3, C22, O17

Positions:
H1 -1.126 0.340 3.664
H2 0.460 1.695 -0.225
H3 0.599 -0.101 -2.097
H4 -1.088 1.988 0.552
H5 0.270 -0.533 -4.235
C6 -1.103 -1.187 -2.830
C7 -0.327 -0.535 -1.704
C8 -0.127 0.156 1.172
O9 -2.142 -1.789 -2.636
H10 0.661 -2.356 -1.090
H11 2.614 0.597 1.996
C12 -0.140 0.774 3.566
N13 -0.568 -1.055 -4.073
H14 2.193 1.816 3.200
H15 -1.069 -1.441 -4.852
H16 1.686 -0.520 0.219
C17 0.030 -1.582 -0.648
H18 1.909 2.120 1.486
C19 -0.461 1.210 0.112
C20 1.879 1.358 2.265
H21 0.962 -1.705 1.295
C22 0.507 0.763 2.398
H23 -1.071 -0.301 1.485
H24 -2.122 0.152 -0.771
C25 0.732 -0.946 0.545
H26 -0.895 -2.066 -0.327
H27 0.299 1.219 4.449
H28 -1.391 1.343 -1.836
C29 -1.169 0.583 -1.083

Bonds of each atom but hydrogen, with their lengths:
C6: C7 1.515, O9 1.216, N13 1.360
C7: H3 1.096, C6 1.515, C17 1.529, C29 1.531
C8: C19 1.532, C22 1.508, H23 1.095, C25 1.531
O9: C6 1.216
C12: H1 1.082, C22 1.335, H27 1.082
N13: H5 1.000, C6 1.360, H15 1.003
C17: C7 1.529, H10 1.092, C25 1.523, H26 1.092
C19: H2 1.094, H4 1.092, C8 1.532, C29 1.524
C20: H11 1.092, H14 1.087, H18 1.090, C22 1.501
C22: C8 1.508, C12 1.335, C20 1.501
C25: C8 1.531, H16 1.094, C17 1.523, H21 1.092
C29: C7 1.531, C19 1.524, H24 1.091, H28 1.093

Double bonds: C6=O9, C12=C22

SMILES: C=C(C)[C@H]1CC[C@H](C(N)=O)CC1

Atoms in the order of the SMILES: C12, C22, C20, C8, C19, C29, C7, C6, N13, O9, C17, C25

Positions:
O1 1.302 1.361 0.060
H2 2.029 -0.240 1.585
H3 -0.175 2.282 -1.903
H4 -0.064 2.221 -4.409
H5 0.549 0.564 -4.336
H6 -2.415 -0.363 2.757
O7 -0.571 -2.729 2.133
O8 0.167 -0.596 2.224
H9 1.521 -1.981 1.531
H10 -1.452 -0.558 4.213
C11 1.236 -0.948 1.376
C12 -0.074 1.298 -3.831
C13 0.892 0.380 -0.497
C14 -0.712 -1.600 2.510
H15 -1.094 0.923 -3.794
H16 -2.475 -1.905 3.644
H17 1.466 1.945 -2.452
C18 -1.842 -1.079 3.342
C19 0.445 1.569 -2.442
O20 0.839 -0.859 0.025
O21 0.425 0.313 -1.736

Bonds of each atom but hydrogen, with their lengths:
O1: C13 1.200
O7: C14 1.199
O8: C11 1.409, C14 1.365
C11: H2 1.083, O8 1.409, H9 1.083, O20 1.411
C12: H4 1.089, H5 1.087, H15 1.087, C19 1.507
C13: O1 1.200, O20 1.346, O21 1.326
C14: O7 1.199, O8 1.365, C18 1.497
C18: H6 1.088, H10 1.087, C14 1.497, H16 1.084
C19: H3 1.088, C12 1.507, H17 1.088, O21 1.441
O20: C11 1.411, C13 1.346
O21: C13 1.326, C19 1.441

Double bonds: O1=C13, O7=C14

SMILES: CCOC(=O)OCOC(C)=O

Atoms in the order of the SMILES: C12, C19, O21, C13, O1, O20, C11, O8, C14, C18, O7

Positions:
C1 -0.380 0.738 0.434
H2 0.275 -1.439 1.828
O3 -1.557 2.674 -2.477
H4 2.027 -1.179 1.993
O5 1.368 -1.595 0.084
C6 -1.527 1.892 -1.382
N7 -2.727 1.442 -1.031
H8 0.566 2.008 -1.063
H9 0.531 -3.420 0.583
H10 1.773 0.901 0.584
H11 -3.521 1.639 -1.607
C12 -0.367 1.600 -0.704
C13 1.158 -1.004 1.349
H14 -0.661 2.956 -2.674
H15 1.619 -3.382 -0.823
C16 0.938 0.476 1.140
H17 -2.737 0.811 -0.234
O18 -1.407 0.210 0.887
C19 1.455 -2.996 0.179
H20 2.288 -3.299 0.821
H21 0.887 0.968 2.113

Bonds of each atom but hydrogen, with their lengths:
C1: C12 1.428, C16 1.518, O18 1.240
O3: C6 1.346, H14 0.960
O5: C13 1.412, C19 1.407
C6: O3 1.346, N7 1.329, C12 1.375
N7: C6 1.329, H11 1.001, H17 1.017
C12: C1 1.428, C6 1.375, H8 1.080
C13: H2 1.095, H4 1.096, O5 1.412, C16 1.511
C16: C1 1.518, H10 1.089, C13 1.511, H21 1.092
O18: C1 1.240
C19: O5 1.407, H9 1.094, H15 1.086, H20 1.094

Double bonds: C1=O18, C6=C12

SMILES: COCCC(=O)/C=C(\N)O

Atoms in the order of the SMILES: C19, O5, C13, C16, C1, O18, C12, C6, N7, O3